# Reaction enthalpies from bond strengths, computed (isolated molecules, 298.15 K, bond dissociation enthalpies in kcal/mol, ±0.5 kcal/mol)

NCC(=O)NCC=O + CCl (chloromethane) → CC=O (acetaldehyde) + NCC(=O)NCCl; broken C-C in NCC(=O)NCC=O 76.8, C-Cl in CCl (chloromethane) 83.6; formed C-C in CC=O (acetaldehyde) 84.4, C-Cl in NCC(=O)NCCl 78.0; ΔH 160.4 - 162.4 = -2.0 kcal/mol